Conformers of C#C[C@H]1SC[C@H]2CCC[C@@H](C(=O)Nc3ccc4c(c3)CC4)[C@H]21 (calculated, gas phase, atoms numbered as in the SMILES, hydrogens last, ±0.4 kJ/mol):

conformer	shape	ΔE (kJ/mol)
1	C9-C10-C11-O12 -147°; C10-C11-N13-C14 174°; C11-N13-C14-C15 -172°; C5 on C6 equatorial; C11 on C10 equatorial; C3 on C22 axial	0.00
2	C9-C10-C11-O12 171°; C10-C11-N13-C14 178°; C11-N13-C14-C15 -171°; C5 on C6 equatorial; C11 on C10 equatorial; C3 on C22 axial	0.22
3	C9-C10-C11-O12 166°; C10-C11-N13-C14 -177°; C11-N13-C14-C15 -3°; C5 on C6 equatorial; C11 on C10 equatorial; C3 on C22 axial	2.71
4	C9-C10-C11-O12 20°; C10-C11-N13-C14 -176°; C11-N13-C14-C15 -177°; C5 on C6 equatorial; C11 on C10 equatorial; C3 on C22 axial	10.41